Calculated bond strengths (gas phase, 298.15 K, machine-learned potential, ±0.02 eV)

NCNC(=O)CCc1ccccc1:

bond	radicals formed	bond dissociation enthalpy (eV)
C-N	amino radical ([NH2]) + [CH2]NC(=O)CCc1ccccc1	3.629
C-N	[CH2]N + [NH]C(=O)CCc1ccccc1	4.064
C-N	[NH]CN + O=[C]CCc1ccccc1	4.264
C-C	NCN[C]=O + [CH2]Cc1ccccc1	3.905
C-C	[CH2]C(=O)NCN + benzyl radical ([CH2]c1ccccc1)	3.290
C-C	[CH2]CC(=O)NCN + phenyl radical ([c]1ccccc1)	4.530
N-H	[NH]CNC(=O)CCc1ccccc1 + hydrogen atom ([H])	4.444
C-H	N[CH]NC(=O)CCc1ccccc1 + hydrogen atom ([H])	4.090
N-H	NC[N]C(=O)CCc1ccccc1 + hydrogen atom ([H])	4.707
C-H	NCNC(=O)[CH]Cc1ccccc1 + hydrogen atom ([H])	4.136
C-H	NCNC(=O)C[CH]c1ccccc1 + hydrogen atom ([H])	3.930
C-H	NCNC(=O)CCc1[c]cccc1 + hydrogen atom ([H])	4.915
C-H	NCNC(=O)CCc1c[c]ccc1 + hydrogen atom ([H])	4.881
C-H	NCNC(=O)CCc1cc[c]cc1 + hydrogen atom ([H])	4.897

NCNC(=O)CN[N+](=O)[O-]:

bond	radicals formed	bond dissociation enthalpy (eV)
C-N	amino radical ([NH2]) + [CH2]NC(=O)CN[N+](=O)[O-]	3.614
C-N	[CH2]N + [NH]C(=O)CN[N+](=O)[O-]	4.073
C-N	[NH]CN + O=[C]CN[N+](=O)[O-]	4.297
C-C	NCN[C]=O + [CH2]N[N+](=O)[O-]	3.540
C-N	[CH2]C(=O)NCN + [NH][N+](=O)[O-]	3.772
N-H	[NH]CNC(=O)CN[N+](=O)[O-] + hydrogen atom ([H])	4.407
C-H	N[CH]NC(=O)CN[N+](=O)[O-] + hydrogen atom ([H])	4.047
N-H	NC[N]C(=O)CN[N+](=O)[O-] + hydrogen atom ([H])	4.686
C-H	NCNC(=O)[CH]N[N+](=O)[O-] + hydrogen atom ([H])	3.741
N-H	NCNC(=O)C[N][N+](=O)[O-] + hydrogen atom ([H])	4.429
N-N	[NH]CC(=O)NCN + O=[N+][O-]	2.081

NCNC(=O)CO:

bond	radicals formed	bond dissociation enthalpy (eV)
C-N	amino radical ([NH2]) + [CH2]NC(=O)CO	3.610
C-N	[CH2]N + [NH]C(=O)CO	4.045
C-N	[NH]CN + O=[C]CO	4.301
C-C	NCN[C]=O + [CH2]O	3.725
C-O	[CH2]C(=O)NCN + hydroxyl radical ([OH])	3.982
N-H	[NH]CNC(=O)CO + hydrogen atom ([H])	4.416
C-H	N[CH]NC(=O)CO + hydrogen atom ([H])	4.061
N-H	NC[N]C(=O)CO + hydrogen atom ([H])	4.695
C-H	NCNC(=O)[CH]O + hydrogen atom ([H])	3.676
O-H	NCNC(=O)C[O] + hydrogen atom ([H])	4.576

NCNC(=O)C[N+](=O)[O-]:

bond	radicals formed	bond dissociation enthalpy (eV)
C-N	amino radical ([NH2]) + [CH2]NC(=O)C[N+](=O)[O-]	3.608
C-N	[CH2]N + [NH]C(=O)C[N+](=O)[O-]	4.147
C-N	[NH]CN + O=[C]C[N+](=O)[O-]	4.356
C-C	NCN[C]=O + [CH2][N+](=O)[O-]	3.714
N-H	[NH]CNC(=O)C[N+](=O)[O-] + hydrogen atom ([H])	4.489
C-H	N[CH]NC(=O)C[N+](=O)[O-] + hydrogen atom ([H])	4.043
N-H	NC[N]C(=O)C[N+](=O)[O-] + hydrogen atom ([H])	4.783
C-H	NCNC(=O)[CH][N+](=O)[O-] + hydrogen atom ([H])	4.160
C-N	[CH2]C(=O)NCN + O=[N+][O-]	2.395

Nc1ccc(CNC(=O)CC2CC2)cc1:

bond	radicals formed	bond dissociation enthalpy (eV)
C-N	amino radical ([NH2]) + O=C(CC1CC1)NCc1cc[c]cc1	4.515
C-C	Nc1cc[c]cc1 + [CH2]NC(=O)CC1CC1	4.216
C-N	[CH2]c1ccc(N)cc1 + [NH]C(=O)CC1CC1	3.632
C-N	[NH]Cc1ccc(N)cc1 + O=[C]CC1CC1	4.257
C-C	Nc1ccc(CN[C]=O)cc1 + [CH2]C1CC1	3.705
C-C	[CH2]C(=O)NCc1ccc(N)cc1 + [CH]1CC1	4.151
N-H	[NH]c1ccc(CNC(=O)CC2CC2)cc1 + hydrogen atom ([H])	3.927
C-H	Nc1[c]cc(CNC(=O)CC2CC2)cc1 + hydrogen atom ([H])	4.898
C-H	Nc1c[c]c(CNC(=O)CC2CC2)cc1 + hydrogen atom ([H])	4.864
C-H	Nc1ccc([CH]NC(=O)CC2CC2)cc1 + hydrogen atom ([H])	3.560
N-H	Nc1ccc(C[N]C(=O)CC2CC2)cc1 + hydrogen atom ([H])	4.711
C-H	Nc1ccc(CNC(=O)[CH]C2CC2)cc1 + hydrogen atom ([H])	3.974
C-H	Nc1ccc(CNC(=O)C[C]2CC2)cc1 + hydrogen atom ([H])	4.594
C-H	Nc1ccc(CNC(=O)CC2[CH]C2)cc1 + hydrogen atom ([H])	4.723

O=C(CB(O)O)NCS:

bond	radicals formed	bond dissociation enthalpy (eV)
C-C	O=[C]NCS + [CH2]B(O)O	3.948
C-B	[CH2]C(=O)NCS + O[B]O	4.613
B-O	O=C(C[B]O)NCS + hydroxyl radical ([OH])	6.693
C-N	O=[C]CB(O)O + [NH]CS	4.313
C-N	[NH]C(=O)CB(O)O + [CH2]S	4.003
C-S	[CH2]NC(=O)CB(O)O + sulfanyl radical ([SH])	2.995
C-H	O=C([CH]B(O)O)NCS + hydrogen atom ([H])	4.066
O-H	[O]B(O)CC(=O)NCS + hydrogen atom ([H])	5.059
N-H	O=C(CB(O)O)[N]CS + hydrogen atom ([H])	4.748
C-H	O=C(CB(O)O)N[CH]S + hydrogen atom ([H])	4.006
S-H	O=C(CB(O)O)NC[S] + hydrogen atom ([H])	3.837